Bond dissociation enthalpy by substituent, calculated (gas phase, 298.15 K, ±0.02 eV):

substituent,molecule,product,bond dissociation enthalpy (eV)
ethyl,CCCC(O)CO,CCCC([O])CO + [H],4.589
benzyl,OCC(O)CCc1ccccc1,[O]C(CO)CCc1ccccc1 + [H],4.592
trimethylsilyl,C[Si](C)(C)CC(O)CO,C[Si](C)(C)CC([O])CO + [H],4.628
4-chlorophenyl,OCC(O)Cc1ccc(Cl)cc1,[O]C(CO)Cc1ccc(Cl)cc1 + [H],4.629
4-methylphenyl,Cc1ccc(CC(O)CO)cc1,Cc1ccc(CC([O])CO)cc1 + [H],4.635
4-nitrophenyl,O=[N+]([O-])c1ccc(CC(O)CO)cc1,[O]C(CO)Cc1ccc([N+](=O)[O-])cc1 + [H],4.638
carboxymethyl,O=C(O)CCC(O)CO,[O]C(CO)CCC(=O)O + [H],4.639
cyanomethyl,N#CCCC(O)CO,N#CCCC([O])CO + [H],4.640
4-pyridyl,OCC(O)Cc1ccncc1,[O]C(CO)Cc1ccncc1 + [H],4.646
fluoromethyl,OCC(O)CCF,[O]C(CO)CCF + [H],4.662
dimethylphosphino,CP(C)CC(O)CO,CP(C)CC([O])CO + [H],4.665
trifluoromethoxy,OCC(O)COC(F)(F)F,[O]C(CO)COC(F)(F)F + [H],4.683
trifluoromethyl,OCC(O)CC(F)(F)F,[O]C(CO)CC(F)(F)F + [H],4.686
cyano,N#CCC(O)CO,N#CCC([O])CO + [H],4.693
fluoro,OCC(O)CF,[O]C(CO)CF + [H],4.701
methoxymethyl,COCCC(O)CO,COCCC([O])CO + [H],4.715
bromo,OCC(O)CBr,[O]C(CO)CBr + [H],4.720
carboxy,O=C(O)CC(O)CO,[O]C(CO)CC(=O)O + [H],4.730
formyl,O=CCC(O)CO,[O]C(CO)CC=O + [H],4.737
phenoxy,OCC(O)COc1ccccc1,[O]C(CO)COc1ccccc1 + [H],4.754

substituent	molecule	product	bond dissociation enthalpy (eV)
4-pyridyl	COCc1ccc(-c2ccncc2)o1	COCc1c[c]c(-c2ccncc2)o1 + [H]	5.190
methoxymethyl	COCc1ccc(COC)o1	COCc1[c]cc(COC)o1 + [H]	5.194
H	2-methoxymethylfuran, COCc1ccco1	COCc1c[c]co1 + [H]	5.199
2-thienyl	COCc1ccc(-c2cccs2)o1	COCc1c[c]c(-c2cccs2)o1 + [H]	5.206
methoxycarbonyl	COCc1ccc(C(=O)OC)o1	COCc1c[c]c(C(=O)OC)o1 + [H]	5.226
2-furyl	COCc1ccc(-c2ccco2)o1	COCc1c[c]c(-c2ccco2)o1 + [H]	5.234

substituent	molecule	product	bond dissociation enthalpy (eV)
propargyl	C#CCc1ccc(-c2cccs2)cc1	C#CCc1c[c]c(-c2cccs2)cc1 + [H]	4.855
H	(2-thienyl)benzene, c1ccc(-c2cccs2)cc1	[c]1ccccc1-c1cccs1 + [H]	4.869
methylthio	CSc1ccc(-c2cccs2)cc1	CSc1c[c]c(-c2cccs2)cc1 + [H]	4.877
methoxy	2-(4-methoxyphenyl)thiophene, COc1ccc(-c2cccs2)cc1	COc1c[c]c(-c2cccs2)cc1 + [H]	4.877
chloro	2-(4-chlorophenyl)thiophene, Clc1ccc(-c2cccs2)cc1	Clc1c[c]c(-c2cccs2)cc1 + [H]	4.881
hydroxy	Oc1ccc(-c2cccs2)cc1	Oc1c[c]c(-c2cccs2)cc1 + [H]	4.889
trifluoromethyl	2-(4-(trifluoromethyl)phenyl)thiophene, FC(F)(F)c1ccc(-c2cccs2)cc1	FC(F)(F)c1c[c]c(-c2cccs2)cc1 + [H]	4.909